# Computed reaction enthalpies from bond strengths (isolated molecules, 298.15 K, bond dissociation enthalpies in kJ/mol, ±2 kJ/mol)

FC1C=CCC=C1 + chloromethane (CCl) -> CC1C=CC(F)C=C1 + hydrogen chloride (Cl); broken C-H in FC1C=CCC=C1 320.7, C-Cl in chloromethane (CCl) 349.7; formed C-C in CC1C=CC(F)C=C1 275.4, H-Cl in hydrogen chloride (Cl) 431.1; ΔH 670.4 - 706.5 = -36.1 kJ/mol